A distorted molecule: calculated forces (eV/Å, ±0.009) and positions (Å); atoms in the order of the SMILES, hydrogens last

C#CCCCCCCO:

Energy above the relaxed shape: 0.444 eV

atom Fx Fy Fz x y z
C1 3.404 -0.363 2.537 2.914 2.812 1.100
C2 -4.553 0.771 -3.258 1.987 2.855 0.397
C3 -0.470 -1.078 1.799 0.806 2.975 -0.506
C4 -1.360 -0.622 0.459 0.408 1.596 -1.034
C5 -1.385 1.647 -1.233 -0.050 0.580 0.068
C6 -2.226 1.095 -0.510 -0.430 -0.774 -0.498
C7 0.726 0.323 1.248 -0.955 -1.712 0.556
C8 -0.831 -1.761 -1.985 -1.350 -3.027 0.037
O9 1.069 0.550 0.194 -1.912 -3.941 0.988
H10 0.374 0.016 0.295 3.754 2.714 1.721
H11 0.298 0.902 -0.821 1.047 3.584 -1.333
H12 1.025 -0.279 -0.390 -0.080 3.418 0.031
H13 0.485 -0.225 -0.354 1.228 1.171 -1.580
H14 0.457 -0.005 0.221 -0.441 1.714 -1.737
H15 1.045 -0.245 1.039 0.720 0.495 0.779
H16 0.609 -0.461 -0.273 -0.929 1.048 0.583
H17 1.007 -0.103 0.902 -1.241 -0.640 -1.295
H18 1.239 -0.751 -0.753 0.404 -1.182 -0.986
H19 -0.104 0.095 -0.111 -0.167 -1.868 1.314
H20 -0.342 0.337 0.089 -1.787 -1.286 1.096
H21 -0.155 0.054 0.555 -0.514 -3.490 -0.530
H22 0.159 0.284 0.386 -2.134 -2.951 -0.738
H23 -0.476 -0.181 -0.033 -1.199 -4.071 1.630